Calculated bond dissociation enthalpies of CSCOC(=O)c1cccc(CN)c1 (gas phase, 298.15 K, ±2 kJ/mol)

bond	radicals formed	bond dissociation enthalpy (kJ/mol)
C-H	CSCOC(=O)c1[c]c(CN)ccc1 + [H]	478.3
C-H	CSCOC(=O)c1[c]ccc(CN)c1 + [H]	477.0
C-H	CSCOC(=O)c1cc[c]c(CN)c1 + [H]	474.3
C-H	CSCOC(=O)c1c[c]cc(CN)c1 + [H]	471.6
C-C	CSCO[C]=O + NCc1c[c]ccc1	450.9
N-H	CSCOC(=O)c1cccc(C[NH])c1 + [H]	418.4
C-O	CSC[O] + NCc1cccc([C]=O)c1	407.6
C-C	CSCOC(=O)c1c[c]ccc1 + [CH2]N	400.3
C-H	[CH2]SCOC(=O)c1cccc(CN)c1 + [H]	396.4
C-H	CS[CH]OC(=O)c1cccc(CN)c1 + [H]	394.4
C-O	[CH2]SC + NCc1cccc(C([O])=O)c1	337.9
C-H	CSCOC(=O)c1cccc([CH]N)c1 + [H]	335.4
C-N	[CH2]c1cccc(C(=O)OCSC)c1 + [NH2]	308.0
C-S	[CH3] + NCc1cccc(C(=O)OC[S])c1	307.9
C-S	C[S] + [CH2]OC(=O)c1cccc(CN)c1	300.6